## Computed conformers (gas phase, atoms numbered as in the SMILES, hydrogens last, ±0.1 kcal/mol)

### CCCNOC(C)=O

conformer: shape | relative energy (kcal/mol)
1: C1-C2-C3-N4 63°; C2-C3-N4-O5 72°; C3-N4-O5-C6 98°; N4-O5-C6-C7 -180°; hydrogen bond N4-H···O8 2.04 Å | 0.00
2: C1-C2-C3-N4 178°; C2-C3-N4-O5 73°; C3-N4-O5-C6 98°; N4-O5-C6-C7 -179°; hydrogen bond N4-H···O8 2.04 Å | 0.04
3: C1-C2-C3-N4 178°; C2-C3-N4-O5 176°; C3-N4-O5-C6 -94°; N4-O5-C6-C7 178°; hydrogen bond N4-H···O8 2.06 Å | 0.06
4: C1-C2-C3-N4 -66°; C2-C3-N4-O5 178°; C3-N4-O5-C6 -96°; N4-O5-C6-C7 178°; hydrogen bond N4-H···O8 2.05 Å | 0.27
5: C1-C2-C3-N4 -67°; C2-C3-N4-O5 -179°; C3-N4-O5-C6 95°; N4-O5-C6-C7 -179°; hydrogen bond N4-H···O8 2.06 Å | 0.37

### CC(C)(C)CO

1: C1-C2-C5-O6 63°; C2-C5-O6-H18 -70° | 0.00
2: C1-C2-C5-O6 60°; C2-C5-O6-H18 179° | 0.03

### CC(C)CO

1: C1-C2-C4-O5 176°; C2-C4-O5-H15 180° | 0.00
2: C1-C2-C4-O5 59°; C2-C4-O5-H15 64° | 0.06
3: C1-C2-C4-O5 -61°; C2-C4-O5-H15 -69° | 0.39

### CS(=O)(=O)CO

1: C1-S2-C5-O6 67°; S2-C5-O6-H12 54° | 0.00
2: C1-S2-C5-O6 160°; S2-C5-O6-H12 -47°; hydrogen bond O6-H···O3 2.29 Å | 3.30